**Geometry and vibrations (computed, isolated molecules, Å, at the energy minimum)**

C=C[C@@H](OC(C)=O)OC(=O)CCF, C8H11FO4

24
C8H11FO4
H 2.196 3.501 -0.069
H 1.242 -1.814 -1.831
C 1.162 3.771 0.137
H 0.817 4.502 -0.585
O 0.447 -0.310 -0.089
F -0.141 -3.948 -1.406
H 1.120 4.179 1.144
C 0.307 2.546 0.050
C 0.173 -1.682 -1.980
O -0.564 2.344 -0.750
C -0.081 0.448 1.005
H -1.135 0.636 0.823
H -1.864 -0.663 2.681
C 0.161 -0.261 2.290
C -0.448 -1.073 -0.750
O -1.592 -1.218 -0.412
O 0.650 1.655 1.019
H -0.654 -1.299 3.928
H -1.568 -2.892 -2.344
H 0.037 -0.964 -2.791
H 1.196 -0.369 2.588
C -0.484 -2.987 -2.347
C -0.838 -0.764 3.008
H -0.140 -3.339 -3.318

Frequencies (harmonic, cm-1): 20, 41, 48, 61, 64, 95, 110, 118, 163, 204, 282, 288, 320, 365, 407, 435, 485, 568, 588, 612, 657, 697, 715, 886, 909, 925, 943, 969, 1001, 1008, 1028, 1035, 1073, 1075, 1112, 1128, 1213, 1215, 1245, 1274, 1292, 1314, 1361, 1381, 1412, 1413, 1436, 1457, 1476, 1481, 1487, 1514, 1703, 1806, 1819, 3058, 3068, 3078, 3126, 3139, 3142, 3143, 3154, 3184, 3185, 3250
Zero-point energy: 492.0 kJ/mol
Entropy at 298.15 K (vibrations below 60 cm^-1 counted as 60): 510.4 J/(mol K)
Rotational constants (GHz): 1.214, 0.447, 0.363

C=C[C@@H](OC(C)=O)OC(=O)CO, C7H10O5

22
C7H10O5
O 3.343 -2.159 1.129
H -3.097 -1.425 -2.598
H -0.011 3.505 2.140
H 2.824 -2.073 1.937
C -1.805 -0.553 -1.163
H 2.228 -2.176 -0.611
H -3.470 0.269 -2.190
C -0.098 2.066 0.607
H -0.537 1.805 2.645
C -0.368 0.653 0.228
C -0.225 2.484 1.863
H 0.229 2.722 -0.189
C -2.676 -0.452 -2.376
C 2.633 -1.483 0.131
O -1.630 -1.532 -0.492
C 1.473 -0.724 0.721
H -0.795 0.074 1.042
H -2.089 -0.089 -3.217
O 1.162 -0.792 1.883
O 0.842 0.012 -0.203
O -1.217 0.647 -0.895
H 3.283 -0.779 -0.391

Frequencies (harmonic, cm-1): 26, 57, 61, 69, 84, 92, 117, 156, 204, 278, 314, 329, 360, 370, 432, 457, 565, 582, 613, 658, 710, 742, 920, 929, 956, 970, 1005, 1009, 1029, 1045, 1074, 1119, 1136, 1215, 1241, 1259, 1279, 1313, 1326, 1361, 1389, 1413, 1475, 1477, 1480, 1487, 1502, 1702, 1797, 1822, 3034, 3068, 3082, 3138, 3144, 3155, 3185, 3187, 3251, 3760
Zero-point energy: 448.7 kJ/mol
Entropy at 298.15 K (vibrations below 60 cm^-1 counted as 60): 489.5 J/(mol K)
Rotational constants (GHz): 1.217, 0.625, 0.465

C=C[C@@H](OC(C)=O)OC(=O)Cc1cccs1, C11H12O4S

28
C11H12O4S
C -0.767 -3.802 0.392
H -0.646 -5.260 2.056
C -0.258 -1.971 -1.334
O 0.490 0.071 -0.430
H -1.118 -2.359 -1.873
C -0.620 -0.589 -0.844
C 0.261 1.352 0.122
H 2.420 1.613 0.400
H -1.781 -3.965 0.058
C -1.003 4.007 -2.068
C 0.066 -2.888 -0.192
O 0.076 2.222 -0.995
H -0.057 4.181 -2.575
H -1.629 3.405 -2.725
C 1.468 1.739 0.900
O -1.286 3.498 0.267
C -0.781 3.252 -0.794
O -1.727 -0.131 -0.798
H 1.827 -4.454 2.423
C 1.376 2.237 2.130
H 2.255 2.533 2.682
C 1.132 -4.099 1.682
H -0.644 1.354 0.724
H -1.500 4.945 -1.849
H 0.586 -1.889 -2.018
S 1.602 -2.874 0.582
C -0.156 -4.499 1.470
H 0.414 2.370 2.604

Frequencies (harmonic, cm-1): 10, 17, 31, 38, 61, 67, 88, 97, 118, 158, 217, 240, 267, 291, 358, 370, 434, 438, 489, 544, 566, 583, 599, 630, 640, 700, 710, 719, 759, 804, 848, 872, 915, 919, 934, 954, 963, 968, 1007, 1012, 1045, 1062, 1072, 1097, 1113, 1137, 1207, 1213, 1256, 1281, 1301, 1314, 1332, 1364, 1384, 1398, 1412, 1474, 1475, 1479, 1481, 1488, 1578, 1702, 1807, 1816, 3066, 3072, 3139, 3142, 3144, 3154, 3183, 3184, 3210, 3226, 3250, 3255
Zero-point energy: 560.7 kJ/mol
Entropy at 298.15 K (vibrations below 60 cm^-1 counted as 60): 554.0 J/(mol K)
Rotational constants (GHz): 1.011, 0.243, 0.216

C=C[C@@H](OC(C)=O)Oc1ccccc1, C11H12O3

26
C11H12O3
H -0.786 -0.203 4.748
O 0.562 -1.103 0.733
C -0.717 -0.851 -2.721
O 0.543 1.163 0.932
C -0.259 2.216 0.669
C -0.559 -0.543 -1.370
H 1.300 3.632 0.969
H -1.407 -0.265 -3.312
H -1.936 0.068 3.325
C 0.090 -0.206 2.834
H 1.105 -0.377 3.168
H 1.071 3.139 -0.702
C -0.003 -1.886 -3.307
H -0.133 -2.113 -4.355
H -1.129 0.268 -0.944
C 0.884 -2.627 -2.530
C 1.053 -2.334 -1.186
H -1.149 -0.006 1.100
C -0.095 -0.054 1.365
C 0.550 3.393 0.219
H 1.447 -3.437 -2.971
H -0.106 4.240 0.056
C 0.329 -1.295 -0.607
H 1.735 -2.898 -0.567
C -0.930 -0.111 3.682
O -1.459 2.189 0.773

Frequencies (harmonic, cm-1): 28, 38, 56, 66, 82, 99, 140, 204, 239, 274, 320, 374, 413, 422, 447, 515, 591, 598, 611, 626, 634, 704, 709, 765, 841, 846, 910, 934, 953, 964, 982, 994, 999, 1009, 1016, 1038, 1048, 1073, 1106, 1143, 1171, 1198, 1216, 1252, 1292, 1312, 1328, 1362, 1366, 1390, 1413, 1479, 1481, 1487, 1494, 1535, 1640, 1653, 1703, 1795, 3066, 3114, 3142, 3152, 3183, 3186, 3187, 3193, 3206, 3212, 3216, 3248
Zero-point energy: 547.2 kJ/mol
Entropy at 298.15 K (vibrations below 60 cm^-1 counted as 60): 491.1 J/(mol K)
Rotational constants (GHz): 1.086, 0.463, 0.370

C=C[C@@H](OC(C)=O)[N+](=O)[O-], C5H7NO4

17
C5H7NO4
H -0.469 1.320 -3.358
C 0.636 -0.392 1.903
O -2.205 -0.836 1.924
H 2.265 -0.631 0.592
H -0.797 1.064 1.189
N -1.547 -0.844 0.899
C 1.889 -0.715 1.600
O 0.206 0.162 -0.366
H 2.562 -1.066 2.368
O -1.539 1.432 -1.014
C 0.105 0.744 -2.642
C -0.533 0.849 -1.296
C -0.350 0.115 0.902
H 0.252 -0.475 2.910
H 0.136 -0.303 -2.936
H 1.128 1.109 -2.593
O -1.739 -1.532 -0.082

Frequencies (harmonic, cm-1): 46, 71, 89, 97, 108, 163, 223, 321, 345, 369, 470, 571, 597, 605, 656, 673, 816, 912, 923, 970, 985, 1017, 1041, 1061, 1074, 1200, 1247, 1309, 1320, 1386, 1398, 1416, 1454, 1480, 1487, 1638, 1699, 1835, 3068, 3120, 3145, 3169, 3187, 3204, 3265
Zero-point energy: 330.4 kJ/mol
Entropy at 298.15 K (vibrations below 60 cm^-1 counted as 60): 425.0 J/(mol K)
Rotational constants (GHz): 1.800, 1.167, 0.844